**Calculated bond dissociation enthalpies (gas phase, 298.15 K, from a machine-learned potential, ±2 kJ/mol)**

C=CCNC(=O)OCc1ccccc1:

bond: radicals formed, bond dissociation enthalpy (kJ/mol)
C-O: C=CCNC([O])=O + benzyl radical ([CH2]c1ccccc1), 322
C-H: C=C[CH]NC(=O)OCc1ccccc1 + hydrogen atom ([H]), 333
C-N: allyl radical ([CH2]C=C) + [NH]C(=O)OCc1ccccc1, 342
C-H: C=CCNC(=O)O[CH]c1ccccc1 + hydrogen atom ([H]), 362
C-C: vinyl radical ([CH]=C) + [CH2]NC(=O)OCc1ccccc1, 395
C-O: C=CCN[C]=O + [O]Cc1ccccc1, 417
C-C: [CH2]OC(=O)NCC=C + phenyl radical ([c]1ccccc1), 427
C-N: C=CC[NH] + O=[C]OCc1ccccc1, 427
N-H: C=CC[N]C(=O)OCc1ccccc1 + hydrogen atom ([H]), 452
C-H: C=[C]CNC(=O)OCc1ccccc1 + hydrogen atom ([H]), 456
C-H: [CH]=CCNC(=O)OCc1ccccc1 + hydrogen atom ([H]), 466
C-H: C=CCNC(=O)OCc1c[c]ccc1 + hydrogen atom ([H]), 471
C-H: C=CCNC(=O)OCc1[c]cccc1 + hydrogen atom ([H]), 471
C-H: C=CCNC(=O)OCc1cc[c]cc1 + hydrogen atom ([H]), 472

C=CCOC(=O)NCBr:

C-Br: [CH2]NC(=O)OCC=C + bromine atom ([Br]), 270
C-O: allyl radical ([CH2]C=C) + [O]C(=O)NCBr, 313
C-H: C=C[CH]OC(=O)NCBr + hydrogen atom ([H]), 345
C-H: C=CCOC(=O)N[CH]Br + hydrogen atom ([H]), 400
C-N: C=CCOC([NH])=O + [CH2]Br, 401
C-C: vinyl radical ([CH]=C) + [CH2]OC(=O)NCBr, 414
C-O: C=CC[O] + O=[C]NCBr, 420
C-N: C=CCO[C]=O + [NH]CBr, 422
N-H: C=CCOC(=O)[N]CBr + hydrogen atom ([H]), 459
C-H: C=[C]COC(=O)NCBr + hydrogen atom ([H]), 461
C-H: [CH]=CCOC(=O)NCBr + hydrogen atom ([H]), 466

C=CCOC(=O)NCC(=O)O:

C-O: allyl radical ([CH2]C=C) + [O]C(=O)NCC(=O)O, 311
C-H: C=C[CH]OC(=O)NCC(=O)O + hydrogen atom ([H]), 346
C-H: C=CCOC(=O)N[CH]C(=O)O + hydrogen atom ([H]), 348
C-C: [CH2]NC(=O)OCC=C + O=[C]O, 360
C-N: C=CCOC([NH])=O + [CH2]C(=O)O, 384
C-C: vinyl radical ([CH]=C) + [CH2]OC(=O)NCC(=O)O, 415
C-O: C=CC[O] + O=[C]NCC(=O)O, 416
C-N: C=CCO[C]=O + [NH]CC(=O)O, 423
N-H: C=CCOC(=O)[N]CC(=O)O + hydrogen atom ([H]), 457
C-H: C=[C]COC(=O)NCC(=O)O + hydrogen atom ([H]), 458
C-O: C=CCOC(=O)NC[C]=O + hydroxyl radical ([OH]), 460
O-H: C=CCOC(=O)NCC([O])=O + hydrogen atom ([H]), 463
C-H: [CH]=CCOC(=O)NCC(=O)O + hydrogen atom ([H]), 467

C=CCOC(=O)NCC(=O)OC:

C-O: allyl radical ([CH2]C=C) + COC(=O)CNC([O])=O, 311
C-H: C=C[CH]OC(=O)NCC(=O)OC + hydrogen atom ([H]), 346
C-H: C=CCOC(=O)N[CH]C(=O)OC + hydrogen atom ([H]), 351
C-C: [CH2]NC(=O)OCC=C + CO[C]=O, 365
C-O: C=CCOC(=O)NCC([O])=O + methyl radical ([CH3]), 373
C-N: C=CCOC([NH])=O + [CH2]C(=O)OC, 386
C-C: vinyl radical ([CH]=C) + [CH2]OC(=O)NCC(=O)OC, 415
C-O: C=CC[O] + COC(=O)CN[C]=O, 417
C-H: [CH2]OC(=O)CNC(=O)OCC=C + hydrogen atom ([H]), 418
C-O: C=CCOC(=O)NC[C]=O + methoxy radical (C[O]), 424
C-N: C=CCO[C]=O + COC(=O)C[NH], 425
C-H: C=[C]COC(=O)NCC(=O)OC + hydrogen atom ([H]), 456
N-H: C=CCOC(=O)[N]CC(=O)OC + hydrogen atom ([H]), 458
C-H: [CH]=CCOC(=O)NCC(=O)OC + hydrogen atom ([H]), 467

C=CCOC(=O)NCC(C)=O:

C-O: allyl radical ([CH2]C=C) + CC(=O)CNC([O])=O, 310
C-C: [CH2]NC(=O)OCC=C + acetyl radical (C[C]=O), 329
C-H: C=CCOC(=O)N[CH]C(C)=O + hydrogen atom ([H]), 339
C-H: C=C[CH]OC(=O)NCC(C)=O + hydrogen atom ([H]), 346
C-C: C=CCOC(=O)NC[C]=O + methyl radical ([CH3]), 364
C-N: C=CCOC([NH])=O + [CH2]C(C)=O, 383
C-H: [CH2]C(=O)CNC(=O)OCC=C + hydrogen atom ([H]), 403
C-C: vinyl radical ([CH]=C) + [CH2]OC(=O)NCC(C)=O, 415
C-O: C=CC[O] + CC(=O)CN[C]=O, 417
C-N: C=CCO[C]=O + CC(=O)C[NH], 428
C-H: C=[C]COC(=O)NCC(C)=O + hydrogen atom ([H]), 460
N-H: C=CCOC(=O)[N]CC(C)=O + hydrogen atom ([H]), 460
C-H: [CH]=CCOC(=O)NCC(C)=O + hydrogen atom ([H]), 467

C=CCOC(=O)NCC(C)C:

C-O: allyl radical ([CH2]C=C) + CC(C)CNC([O])=O, 307
C-H: C=C[CH]OC(=O)NCC(C)C + hydrogen atom ([H]), 345
C-C: [CH2]NC(=O)OCC=C + isopropyl radical (C[CH]C), 346
C-C: C=CCOC(=O)NC[CH]C + methyl radical ([CH3]), 374
C-H: C=CCOC(=O)N[CH]C(C)C + hydrogen atom ([H]), 396
C-N: C=CCOC([NH])=O + [CH2]C(C)C, 406
C-H: C=CCOC(=O)NC[C](C)C + hydrogen atom ([H]), 407
C-C: vinyl radical ([CH]=C) + [CH2]OC(=O)NCC(C)C, 414
C-O: C=CC[O] + CC(C)CN[C]=O, 415
C-H: [CH2]C(C)CNC(=O)OCC=C + hydrogen atom ([H]), 425
C-N: C=CCO[C]=O + CC(C)C[NH], 425
N-H: C=CCOC(=O)[N]CC(C)C + hydrogen atom ([H]), 450
C-H: C=[C]COC(=O)NCC(C)C + hydrogen atom ([H]), 458
C-H: [CH]=CCOC(=O)NCC(C)C + hydrogen atom ([H]), 466

C=CCOC(=O)NCC(F)(F)F:

C-O: allyl radical ([CH2]C=C) + [O]C(=O)NCC(F)(F)F, 316
C-H: C=C[CH]OC(=O)NCC(F)(F)F + hydrogen atom ([H]), 349
C-C: [CH2]NC(=O)OCC=C + F[C](F)F, 391
C-H: C=CCOC(=O)N[CH]C(F)(F)F + hydrogen atom ([H]), 398
C-N: C=CCOC([NH])=O + [CH2]C(F)(F)F, 408
C-C: vinyl radical ([CH]=C) + [CH2]OC(=O)NCC(F)(F)F, 418
C-O: C=CC[O] + O=[C]NCC(F)(F)F, 422
C-N: C=CCO[C]=O + [NH]CC(F)(F)F, 428
N-H: C=CCOC(=O)[N]CC(F)(F)F + hydrogen atom ([H]), 459
C-H: C=[C]COC(=O)NCC(F)(F)F + hydrogen atom ([H]), 461
C-H: [CH]=CCOC(=O)NCC(F)(F)F + hydrogen atom ([H]), 468
C-F: C=CCOC(=O)NC[C](F)F + fluorine atom ([F]), 536

C=CCOC(=O)NCC=O:

C-O: allyl radical ([CH2]C=C) + [O]C(=O)NCC=O, 312
C-C: [CH2]NC(=O)OCC=C + formyl radical ([CH]=O), 326
C-H: C=CCOC(=O)N[CH]C=O + hydrogen atom ([H]), 332
C-H: C=C[CH]OC(=O)NCC=O + hydrogen atom ([H]), 347
C-N: C=CCOC([NH])=O + [CH2]C=O, 375
C-H: C=CCOC(=O)NC[C]=O + hydrogen atom ([H]), 381
C-C: vinyl radical ([CH]=C) + [CH2]OC(=O)NCC=O, 416
C-O: C=CC[O] + O=[C]NCC=O, 418
C-N: C=CCO[C]=O + [NH]CC=O, 427
C-H: C=[C]COC(=O)NCC=O + hydrogen atom ([H]), 460
N-H: C=CCOC(=O)[N]CC=O + hydrogen atom ([H]), 463
C-H: [CH]=CCOC(=O)NCC=O + hydrogen atom ([H]), 467